# Reaction thermochemistry (computed, gas phase, 298.15 K, from a machine-learned potential, ±0.5 kcal/mol)

reaction	ΔH (kcal/mol)	Gibbs energy of reaction (kcal/mol)
CC(=O)N=CCCO + ClCl (chlorine) ⇌ CC(=O)N=CC(Cl)CO + Cl (hydrogen chloride)	-27.8	-27.3
CC(=O)N=CCCl + ClCl (chlorine) ⇌ O=C(CCl)N=CCCl + Cl (hydrogen chloride)	-23.1	-22.0
CC(=O)N=CCN + C (methane) ⇌ CC (ethane) + NCC=NC=O	10.4	9.9
CC(=O)N=CCO + C (methane) ⇌ CC (ethane) + O=CN=CCO	10.7	10.2
CC(=O)N=CCl + [H][H] (hydrogen) ⇌ CC(=O)NCCl	-31.7	-22.5
CC(=O)N=CN(C)C + [H][H] (hydrogen) ⇌ CC(=O)NCN(C)C	-17.7	-8.4